Isomers, computed (isolated molecules, 298.15 K)

C5H14N2O2S (±0.5 kcal/mol)

isomer,enthalpy above the lowest of these (kcal/mol)
CC(C)CS(=O)(=O)NCN,0.0
CN(C)C[C@](N)(O)[S@](C)=O,21.1

C7H7F3O (±0.2 kcal/mol)

isomer,enthalpy above the lowest of these (kcal/mol)
O=C[C@H]1C[C@@H]1/C=C/C(F)(F)F,0.0
O=C[C@H]1C[C@H]1/C=C/C(F)(F)F,1.1
O=C[C@H]1C[C@H]1/C=C\C(F)(F)F,2.7
O=C[C@H]1C[C@@H]1/C=C\C(F)(F)F,3.0

C7H10O (±0.18 kcal/mol)

isomer,enthalpy above the lowest of these (kcal/mol)
C[C@@H]1C=C[C@@H](O)C=C1,0.0
C[C@@H]1C=C[C@H](O)C=C1,0.1

C12H12O5 (±0.3 kcal/mol)

isomer,enthalpy above the lowest of these (kcal/mol)
O=C(O)C/C(O)=C/C(=O)COc1ccccc1,0.0
O=C(O)C/C(O)=C\C(=O)COc1ccccc1,5.5